# Computed bonds broken and formed (gas phase, 298.15 K, bond dissociation enthalpies in kJ/mol, machine-learned potential, ±3 kJ/mol)

CC(=O)Nc1cccc(-c2ccc(C#N)cc2)c1 + Br (hydrogen bromide) → CC(=O)Br + N#Cc1ccc(-c2cccc(N)c2)cc1: ΔH 42 kJ/mol
  broken: C-N in CC(=O)Nc1cccc(-c2ccc(C#N)cc2)c1 351, Br-H in Br (hydrogen bromide) 365
  formed: C-Br in CC(=O)Br 290, N-H in N#Cc1ccc(-c2cccc(N)c2)cc1 384